# Calculated enthalpies of homolysis (isolated molecules, 298.15 K, some bonds left out, machine-learned potential, ±0.02 eV)

## FCc1cc[nH]n1

bond,radicals formed,enthalpy of homolysis (eV)
C-H,F[CH]c1cc[nH]n1 + hydrogen atom ([H]),3.909
C-F,fluorine atom ([F]) + [CH2]c1cc[nH]n1,4.361
N-H,FCC1=N[N]C=C1 + hydrogen atom ([H]),4.628
C-C,[CH2]F + [c]1cc[nH]n1,4.709
C-H,FCc1c[c][nH]n1 + hydrogen atom ([H]),5.159
C-H,FCc1[c]c[nH]n1 + hydrogen atom ([H]),5.221

## CC(C)(F)CF

bond,radicals formed,enthalpy of homolysis (eV)
C-C,C[C](C)F + [CH2]F,3.954
C-C,methyl radical ([CH3]) + C[C](F)CF,4.023
C-H,CC(C)(F)[CH]F + hydrogen atom ([H]),4.350
C-H,[CH2]C(C)(F)CF + hydrogen atom ([H]),4.500
C-F,[CH2]C(C)(C)F + fluorine atom ([F]),4.902
C-F,C[C](C)CF + fluorine atom ([F]),4.991

## O=C(O)c1ccc(-c2ccccc2)nc1

bond,radicals formed,enthalpy of homolysis (eV)
C-C,O=[C]O + [c]1ccc(-c2ccccc2)nc1,4.661
C-H,O=C(O)c1[c]nc(-c2ccccc2)cc1 + hydrogen atom ([H]),4.676
C-O,O=[C]c1ccc(-c2ccccc2)nc1 + hydroxyl radical ([OH]),4.761
O-H,[O]C(=O)c1ccc(-c2ccccc2)nc1 + hydrogen atom ([H]),4.781
C-H,O=C(O)c1ccc(-c2[c]cccc2)nc1 + hydrogen atom ([H]),4.829
C-H,O=C(O)c1c[c]c(-c2ccccc2)nc1 + hydrogen atom ([H]),4.855
C-H,O=C(O)c1ccc(-c2c[c]ccc2)nc1 + hydrogen atom ([H]),4.892
C-H,O=C(O)c1ccc(-c2cc[c]cc2)nc1 + hydrogen atom ([H]),4.896
C-H,O=C(O)c1[c]cc(-c2ccccc2)nc1 + hydrogen atom ([H]),4.921
C-C,O=C(O)c1cc[c]nc1 + phenyl radical ([c]1ccccc1),4.979

## COc1cnccn1

bond,radicals formed,enthalpy of homolysis (eV)
C-O,methyl radical ([CH3]) + [O]c1cnccn1,3.180
C-H,[CH2]Oc1cnccn1 + hydrogen atom ([H]),4.279
C-O,methoxy radical (C[O]) + [c]1cnccn1,4.516
C-H,COc1[c]nccn1 + hydrogen atom ([H]),4.663
C-H,COc1cnc[c]n1 + hydrogen atom ([H]),4.691
C-H,COc1cn[c]cn1 + hydrogen atom ([H]),4.759

## Nc1ccc(C=Cc2ccccc2)cc1

bond,radicals formed,enthalpy of homolysis (eV)
N-H,[NH]c1ccc(C=Cc2ccccc2)cc1 + hydrogen atom ([H]),3.809
C-H,Nc1ccc([C]=Cc2ccccc2)cc1 + hydrogen atom ([H]),4.478
C-H,Nc1ccc(C=[C]c2ccccc2)cc1 + hydrogen atom ([H]),4.503
C-N,amino radical ([NH2]) + [c]1ccc(C=Cc2ccccc2)cc1,4.534
C-H,Nc1c[c]c(C=Cc2ccccc2)cc1 + hydrogen atom ([H]),4.849
C-H,Nc1ccc(C=Cc2[c]cccc2)cc1 + hydrogen atom ([H]),4.852
C-H,Nc1ccc(C=Cc2c[c]ccc2)cc1 + hydrogen atom ([H]),4.873
C-H,Nc1ccc(C=Cc2cc[c]cc2)cc1 + hydrogen atom ([H]),4.898
C-H,Nc1[c]cc(C=Cc2ccccc2)cc1 + hydrogen atom ([H]),4.900
C-C,[CH]=Cc1ccc(N)cc1 + phenyl radical ([c]1ccccc1),5.071
C-C,Nc1cc[c]cc1 + [CH]=Cc1ccccc1,5.127

## CCOc1ccccc1C(C)c1cnnc2nsnc12

bond,radicals formed,enthalpy of homolysis (eV)
C-O,ethyl radical ([CH2]C) + CC(c1ccccc1[O])c1cnnc2nsnc12,2.910
C-C,CCOc1ccccc1[CH]c1cnnc2nsnc12 + methyl radical ([CH3]),3.069
C-H,CCOc1ccccc1[C](C)c1cnnc2nsnc12 + hydrogen atom ([H]),3.558
C-C,CCOc1[c]cccc1 + C[CH]c1cnnc2nsnc12,3.804
C-C,methyl radical ([CH3]) + [CH2]Oc1ccccc1C(C)c1cnnc2nsnc12,3.911
C-C,C[CH]c1ccccc1OCC + [c]1cnnc2nsnc12,4.036
C-H,C[CH]Oc1ccccc1C(C)c1cnnc2nsnc12 + hydrogen atom ([H]),4.182
C-H,[CH2]C(c1ccccc1OCC)c1cnnc2nsnc12 + hydrogen atom ([H]),4.457
C-O,CC[O] + CC(c1[c]cccc1)c1cnnc2nsnc12,4.515
C-H,CCOc1ccccc1C(C)c1[c]nnc2nsnc12 + hydrogen atom ([H]),4.820
C-H,CCOc1ccc[c]c1C(C)c1cnnc2nsnc12 + hydrogen atom ([H]),4.858
C-H,CCOc1[c]cccc1C(C)c1cnnc2nsnc12 + hydrogen atom ([H]),4.890
C-H,CCOc1c[c]ccc1C(C)c1cnnc2nsnc12 + hydrogen atom ([H]),4.892
C-H,CCOc1cc[c]cc1C(C)c1cnnc2nsnc12 + hydrogen atom ([H]),4.930